**Proton affinities (computed, isolated molecules, 298.15 K, ±0.02 eV)**

CC(=O)C[SiH2]Cc1ccc(N)cc1:

ion formed: atom, proton affinity (eV)
CC(=O)C[SiH2]Cc1ccc([NH3+])cc1: N, 9.438
CC(=[OH+])C[SiH2]Cc1ccc(N)cc1: O, 9.394

OB(O)C1CNCOC1:

OB(O)C1C[NH2+]COC1: N, 9.759

N#CN1CCC(C(F)(F)F)CC1=O:

N#CN1CCC(C(F)(F)F)CC1=[OH+]: O, 8.452
[NH+]#CN1CCC(C(F)(F)F)CC1=O: N, 8.400

CC(=O)NC1CCCC(F)N1:

CC(=O)NC1CCCC(F)[NH2+]1: N, 9.659
CC(=[OH+])NC1CCCC(F)N1: O, 9.559

CN(C)C1CCCC(C(N)=O)O1:

C[NH+](C)C1CCCC(C(N)=O)O1: N, 10.239